Electron affinities of radicals, computed (gas phase, 298.15 K, ±0.03 eV)

radical: anion | electron affinity (eV)
Fc1cccc2ccc([S])cc12: Fc1cccc2ccc([S-])cc12 | 2.604
N#Cc1ccc2cccc(C([NH])=O)c2c1: N#Cc1ccc2cccc(C([NH-])=O)c2c1 | 3.461
N#Cc1ccc2cccc(C([O])=O)c2c1: N#Cc1ccc2cccc(C(=O)[O-])c2c1 | 4.029